**Calculated tautomeric equilibria (gas phase, 298.15 K, from a machine-learned potential, ±0.7 kcal/mol)**

tautomer A	tautomer B	ΔH (A to B) (kcal/mol)	ΔG (A to B) (kcal/mol)	B at equilibrium (%)
C[Si](C)(C)NC(Cc1ccccc1)=C(O)O	C[Si](C)(C)NC(Cc1ccccc1)C(=O)O	-21.4	-20.9	>99